Distorted molecules, computed positions (Å) and forces (kJ/mol/Å, ±0.9). Atoms in the order of the SMILES, hydrogens last

COc1ccc(COC(=S)CCC(=O)O)cc1

Energy above the relaxed shape: 244.1 kJ/mol

{"atoms": ["C", "O", "C", "C", "C", "C", "C", "O", "C", "S", "C", "C", "C", "O", "O", "C", "C", "H", "H", "H", "H", "H", "H", "H", "H", "H", "H", "H", "H", "H", "H"],
 "positions": [[-4.245, -3.035, 2.422], [-2.862, -3.294, 2.574], [-2.005, -2.317, 2.179], [-2.401, -1.091, 1.652], [-1.43, -0.158, 1.292], [-0.077, -0.428, 1.446], [0.947, 0.578, 1.04], [1.217, 0.389, -0.369], [2.067, 1.221, -0.958], [2.868, 2.437, -0.221], [2.204, 0.842, -2.41], [2.72, 1.955, -3.297], [1.736, 3.087, -3.395], [0.243, 3.038, -2.93], [2.283, 4.173, -3.972], [0.302, -1.664, 1.973], [-0.648, -2.602, 2.338], [-4.549, -2.164, 3.004], [-4.504, -2.88, 1.374], [-4.756, -3.916, 2.796], [-3.444, -0.848, 1.523], [-1.74, 0.795, 0.883], [1.882, 0.459, 1.587], [0.598, 1.6, 1.179], [1.229, 0.497, -2.752], [2.884, -0.011, -2.455], [2.888, 1.583, -4.309], [3.667, 2.352, -2.936], [1.587, 4.841, -4.008], [1.352, -1.891, 2.103], [-0.364, -3.559, 2.753]],
 "forces": [[1.3, -2.1, 3.1], [-1.0, 0.4, -1.5], [0.1, -1.4, 1.6], [0.8, 3.2, -0.8], [-5.1, -0.9, -0.3], [2.5, 1.3, -0.7], [2.3, -1.8, 1.2], [5.2, 3.0, -4.2], [-8.2, -0.8, 3.9], [3.8, 1.4, -0.8], [-2.0, -11.7, 1.8], [-73.0, -1.4, 23.4], [-635.7, 53.4, 173.6], [854.8, 42.2, -275.0], [-123.1, -117.1, 81.8], [-1.9, -2.7, 1.6], [2.5, 0.6, -0.3], [-0.4, 0.5, 0.1], [-0.2, 0.5, -1.3], [0.4, 0.7, -1.1], [1.0, -0.1, -0.4], [0.2, -0.5, 0.1], [-1.1, -0.1, -1.3], [-0.7, 1.7, -0.9], [0.9, 4.7, -0.9], [1.9, 0.1, 0.0], [-5.8, 2.3, -5.3], [-4.6, 11.3, 3.2], [-14.9, 12.2, -0.2], [0.5, 0.3, -0.2], [-0.5, 0.7, -0.4]]}

Bond to hydrogen, length, relaxed length, force on H away from its neighbour:
C1–H18 1.091 1.091 0.6
C1–H19 1.091 1.091 1.4
C1–H20 1.085 1.085 -1.1
C4–H21 1.079 1.079 -0.9
C5–H22 1.082 1.082 -0.5
C7–H23 1.090 1.090 -1.6
C7–H24 1.089 1.089 1.7
C11–H25 1.089 1.089 -2.0
C11–H26 1.092 1.092 1.1
C12–H27 1.091 1.091 3.2
C12–H28 1.088 1.088 1.2
O15–H29 0.965 0.965 19.2
C16–H30 1.082 1.082 0.4
C17–H31 1.081 1.081 -0.9

CS[C@@H]1NC(=O)[C@H]1C(C)=O

Energy above the relaxed shape: 29.6 kJ/mol

{"atoms": ["C", "S", "C", "N", "C", "O", "C", "C", "C", "O", "H", "H", "H", "H", "H", "H", "H", "H", "H"],
 "positions": [[2.073, 0.53, 1.915], [2.328, -0.91, 0.872], [1.167, -0.635, -0.419], [1.273, 0.655, -1.137], [-0.026, 1.095, -0.902], [-0.67, 2.05, -1.228], [-0.352, -0.21, -0.1], [-1.384, -1.024, -0.707], [-2.787, -0.537, -0.44], [-1.194, -1.981, -1.386], [2.916, 0.542, 2.599], [2.155, 1.465, 1.29], [1.119, 0.518, 2.42], [1.212, -1.507, -1.059], [1.97, 1.045, -1.753], [-0.47, -0.033, 0.976], [-3.516, -1.086, -0.987], [-2.871, 0.504, -0.665], [-3.002, -0.61, 0.676]],
 "forces": [[44.3, 114.2, -110.0], [28.2, -24.1, 48.9], [-136.4, 102.8, -57.1], [-100.4, 35.8, 12.2], [74.1, -101.1, 5.6], [15.8, 9.2, -4.5], [304.1, 61.1, 85.5], [-241.4, 62.6, 50.8], [11.5, -4.0, 195.6], [82.9, -155.7, -111.2], [-15.8, -4.8, 24.4], [-16.2, -91.0, 60.3], [-6.9, -6.5, 28.1], [-3.3, -9.5, -18.4], [6.5, -11.9, 10.5], [-37.7, 1.5, -36.2], [-37.4, -50.3, -35.7], [3.5, 76.3, -23.0], [24.2, -4.6, -125.9]]}

Bond to hydrogen, length, relaxed length, force on H away from its neighbour:
C1–H11 1.086 1.087 3.1
C1–H12 1.128 1.087 -110.1
C1–H13 1.079 1.088 19.3
C3–H14 1.083 1.088 18.4
N4–H15 1.009 1.007 -6.5
C7–H16 1.097 1.088 -31.2
C9–H17 1.064 1.085 69.9
C9–H18 1.068 1.092 78.9
C9–H19 1.139 1.090 -127.6